Electron affinities of radicals, calculated (gas phase, 298.15 K, ±0.03 eV):

radical,anion,electron affinity (eV)
O=C(Oc1nnsc1OC(=O)n1ncnn1)C1COC([S])C1,O=C(Oc1nnsc1OC(=O)n1ncnn1)C1COC([S-])C1,2.867
O=C(Oc1nnsc1OC(=O)n1ncnn1)[C]1COC(S)C1,O=C(Oc1nnsc1OC(=O)n1ncnn1)[C-]1COC(S)C1,2.903
O=C(Oc1nncnc1[S])C(F)(F)c1nnc(Br)nc1Cl,O=C(Oc1nncnc1[S-])C(F)(F)c1nnc(Br)nc1Cl,4.030
O=C(Oc1nnc(C(=O)n2nnc(Cl)n2)o1)C1=N[N]C=C1,O=C(Oc1nnc(C(=O)n2nnc(Cl)n2)o1)c1cc[n-]n1,4.452